Geometry, computed (gas phase, Å, at the energy minimum):

CO[C@@H]1SCCCC[C@@H]2[C@@H]1[C@H](C(C)(C)C)CNC[C@H]2C(F)F, C17H31F2NOS:

Rotational constants (GHz): 0.286, 0.252, 0.209

53
C17H31F2NOS
C 1.50 1.58 -2.59
C 2.36 0.46 0.63
C 1.13 -3.14 -0.09
H -0.27 2.51 1.25
H -1.82 -3.13 -2.72
H 1.65 2.41 -0.01
H -2.94 1.17 -1.13
H 0.23 1.09 -0.37
C 0.03 0.02 -0.29
C 1.63 -1.95 0.71
H -1.82 -0.87 0.37
C 2.74 1.61 -1.68
H 1.85 -0.77 -0.99
H -2.96 2.74 -0.35
H 1.67 -1.31 2.76
C -1.15 -0.09 0.73
F 1.52 -4.29 0.54
H -1.14 2.01 2.70
H 3.35 0.01 0.73
H -0.92 -2.02 -3.78
C -0.73 -0.51 2.13
C 1.14 -2.06 2.14
H -0.62 -2.30 3.09
H -2.41 -1.47 -2.98
S 0.79 -0.03 -3.02
H -3.89 0.17 0.96
C 2.51 1.76 -0.17
C -2.00 1.23 0.84
H -1.58 -0.39 2.80
H -3.95 1.83 1.54
H 2.04 0.71 1.65
O -0.78 -1.72 -1.72
H 1.41 -3.04 2.53
C 1.43 -0.59 0.00
F 1.73 -3.16 -1.31
C -0.45 -0.36 -1.69
H 1.78 1.98 -3.56
C -1.52 -2.10 -2.87
H 3.32 2.48 -2.00
H 2.72 -2.09 0.74
H 0.72 2.23 -2.20
H 3.36 2.30 0.26
H -1.33 0.22 -1.95
H -1.48 2.17 -1.08
H -3.23 0.58 2.54
C -1.26 2.30 1.65
N -0.30 -1.91 2.22
H 0.06 -3.17 -0.22
H -1.82 3.23 1.63
C -3.34 0.93 1.52
H 0.06 0.15 2.51
H 3.36 0.73 -1.88
C -2.35 1.85 -0.52

CO[C@@H]1SCCCC[C@H]2[C@@H]1[C@@H](C(C)(C)C)CNC[C@@H]2C(F)F, C17H31F2NOS:

Rotational constants (GHz): 0.284, 0.244, 0.185

53
C17H31F2NOS
H -1.56 2.12 0.89
H -0.70 -4.17 0.96
H 1.07 -1.84 -2.23
C -0.03 2.22 -1.23
C 0.21 -2.72 -0.41
H 1.36 0.89 -2.24
H 2.12 2.84 0.52
H -0.52 -2.60 -2.46
O 0.61 1.46 1.61
H 1.20 -0.50 1.66
C 2.82 2.32 -0.14
C -0.60 -3.98 -0.11
H -2.18 -0.51 2.81
H 3.81 2.70 0.08
C -0.80 0.97 -0.75
H -3.13 -0.43 0.35
F -3.64 1.25 -1.49
C 1.57 -2.84 0.28
C 1.01 1.52 2.96
C -3.02 2.11 -0.63
H -1.25 0.50 -1.63
H 0.82 -0.33 -1.03
H 1.47 -2.85 1.37
H -0.42 -1.96 2.14
H 2.10 1.51 3.04
H -3.42 0.77 1.59
H 2.44 3.67 -1.73
C -1.18 -1.61 1.44
H 0.61 2.44 3.37
S 2.85 0.59 0.40
C 2.49 2.59 -1.61
H -0.72 2.86 -1.78
H 0.26 2.79 -0.35
C -0.59 -1.46 0.03
C -2.64 0.30 1.01
C 0.15 -0.12 -0.20
C -1.96 1.40 0.18
C 0.43 -2.67 -1.92
H 3.32 2.24 -2.23
F -3.99 2.60 0.20
H 0.60 0.67 3.51
H 2.23 -2.02 0.00
H -2.65 2.95 -1.22
H -1.61 -3.91 -0.54
H -1.45 -1.43 -0.65
H 2.05 -3.77 -0.02
N -1.71 -0.35 1.93
H 0.93 -3.59 -2.25
H -0.11 -4.85 -0.56
C 1.09 0.33 0.95
H 1.01 2.34 -3.13
H -1.95 -2.39 1.40
C 1.19 1.96 -2.12

COC1SCCCS1, C5H10OS2:

Rotational constants (GHz): 1.853, 1.381, 1.042

18
C5H10OS2
H 2.11 1.15 -0.15
H 2.36 -2.32 -0.82
C -1.05 -0.17 1.24
H 2.18 -1.60 0.80
S 0.58 0.56 1.53
H 3.29 -0.86 -0.38
H -2.06 1.67 0.78
H -1.34 -0.23 -1.51
C -1.46 0.77 -1.07
H -2.95 0.21 0.35
O 1.27 -0.63 -0.79
C -1.96 0.67 0.36
H -0.92 -1.17 0.82
C 1.14 0.64 -0.20
H -1.48 -0.29 2.24
C 2.34 -1.39 -0.26
H -2.16 1.32 -1.69
S 0.10 1.66 -1.25

CO[C@@H]1SCSCC[C@@H]1Cc1cnco1, C10H15NO2S2:

Rotational constants (GHz): 0.740, 0.297, 0.239

30
C10H15NO2S2
H -1.03 0.55 -1.92
H 1.61 0.43 2.15
C 1.26 -0.09 -0.63
H -0.72 -1.28 1.22
C 2.50 -2.08 0.78
H 2.60 0.95 -3.41
H 2.93 -3.08 0.74
H -1.33 -0.99 -1.11
C 2.66 0.48 -2.43
H 0.03 1.45 0.12
H -4.20 3.11 0.50
S 1.70 -1.97 2.39
H -1.11 0.31 1.85
C -3.69 0.03 -0.05
C -3.89 2.10 0.27
H -3.97 -1.01 -0.06
C -1.23 0.09 -0.95
C -0.32 -0.28 1.36
O -2.64 1.95 -0.22
H 3.32 1.06 -1.79
S 1.45 -1.91 -0.69
N -4.57 1.02 0.39
C 0.87 -0.36 2.32
H 3.32 -1.36 0.70
H 3.05 -0.53 -2.53
C -2.52 0.59 -0.42
H 0.53 -0.24 3.35
H 2.10 0.27 -0.02
O 1.34 0.47 -1.91
C -0.06 0.36 -0.00

CO[C@@H]1SCc2ccc(SC)cc2[C@@H]1O, C11H14O2S2:

Rotational constants (GHz): 0.979, 0.282, 0.242

29
C11H14O2S2
C -0.30 0.95 -1.26
H 2.70 -0.57 1.90
C -2.39 0.59 0.50
H 0.03 0.84 -4.15
H 1.26 -2.72 3.16
C -2.65 1.04 -0.78
O 2.16 -0.26 -0.70
H -3.66 1.26 -1.09
C -1.59 1.22 -1.68
H -1.61 0.27 3.01
S 0.73 0.06 3.03
H 0.54 1.06 -1.93
H 0.27 2.53 -3.64
C 1.43 0.27 0.39
H 1.88 1.24 0.61
O 1.26 -1.91 1.26
C 1.64 -0.60 1.62
C -0.42 1.83 -4.12
C -1.09 0.31 0.93
H 1.35 -3.85 1.79
C 1.69 -2.89 2.18
C -0.91 -0.22 2.33
H -1.12 -1.29 2.35
S -2.01 1.81 -3.29
H 1.89 -1.18 -0.78
H -0.62 2.16 -5.13
H 2.78 -2.90 2.26
C -0.03 0.49 0.03
H -3.21 0.45 1.19

CO[C@@H]1Sc2cc(C(=O)CO)nnc21, C8H8N2O3S:

Rotational constants (GHz): 1.612, 0.308, 0.274

22
C8H8N2O3S
N -0.99 -0.48 -0.63
H 0.58 2.51 -0.19
C 0.50 1.44 -0.28
H 2.44 -1.22 2.40
H 1.12 -2.31 1.89
H -3.50 0.36 -0.06
C 2.20 -2.21 1.99
C 1.21 -0.83 -0.32
C 1.51 0.53 -0.16
H 3.02 -1.76 -1.14
H -3.88 2.87 -0.89
O -4.31 2.01 -1.00
O 2.84 -2.40 0.74
O -1.87 2.91 -0.57
S 3.22 0.35 0.15
N 0.03 -1.36 -0.54
C -0.75 0.83 -0.52
C 2.59 -1.44 -0.19
C -3.31 1.05 -0.89
H 2.58 -2.98 2.65
H -3.24 0.44 -1.79
C -1.97 1.70 -0.65